Effects of one substituent, calculated (gas phase, 298.15 K, ±0.02 eV):

Bond dissociation enthalpy:

substituent	molecule	product	bond dissociation enthalpy (eV)
2-oxopropyl	CC(=O)CCC(N)CCl	CC(=O)CCC([NH])CCl + [H]	4.332
aminomethyl	NCCC(N)CCl	[NH]C(CCl)CCN + [H]	4.378
methyl	CCC(N)CCl	CCC([NH])CCl + [H]	4.387
ethyl	CCCC(N)CCl	CCCC([NH])CCl + [H]	4.387
isopropyl	CC(C)CC(N)CCl	CC(C)CC([NH])CCl + [H]	4.391
vinyl	C=CCC(N)CCl	C=CCC([NH])CCl + [H]	4.399
phenyl	NC(CCl)Cc1ccccc1	[NH]C(CCl)Cc1ccccc1 + [H]	4.399
H	CC(N)CCl	CC([NH])CCl + [H]	4.404
cyclobutyl	NC(CCl)CC1CCC1	[NH]C(CCl)CC1CCC1 + [H]	4.412
hydroxymethyl	NC(CCl)CCO	[NH]C(CCl)CCO + [H]	4.415
carbamoyl	NC(=O)CC(N)CCl	[NH]C(CCl)CC(N)=O + [H]	4.422
methoxy	COCC(N)CCl	COCC([NH])CCl + [H]	4.440
nitro	NC(CCl)C[N+](=O)[O-]	[NH]C(CCl)C[N+](=O)[O-] + [H]	4.487

substituent	molecule	product	bond dissociation enthalpy (eV)
4-methoxyphenyl	COc1ccc(CCCN)cc1	COc1ccc(CCC[NH])cc1 + [H]	4.280
phenoxy	NCCCOc1ccccc1	[NH]CCCOc1ccccc1 + [H]	4.289
propynyl	CC#CCCCN	CC#CCCC[NH] + [H]	4.296
methylthio	CSCCCN	CSCCC[NH] + [H]	4.298
formyl	NCCCC=O	[NH]CCCC=O + [H]	4.299
allyl	C=CCCCCN	C=CCCCC[NH] + [H]	4.302
fluoro	NCCCF	[NH]CCCF + [H]	4.302
tert-butyl	CC(C)(C)CCCN	CC(C)(C)CCC[NH] + [H]	4.305
bromo	NCCCBr	[NH]CCCBr + [H]	4.305
dimethylphosphino	CP(C)CCCN	CP(C)CCC[NH] + [H]	4.306
4-chlorophenyl	NCCCc1ccc(Cl)cc1	[NH]CCCc1ccc(Cl)cc1 + [H]	4.313
4-fluorophenyl	NCCCc1ccc(F)cc1	[NH]CCCc1ccc(F)cc1 + [H]	4.314
ethyl	CCCCCN	CCCCC[NH] + [H]	4.316
cyclobutyl	NCCCC1CCC1	[NH]CCCC1CCC1 + [H]	4.316
propargyl	C#CCCCCN	C#CCCCC[NH] + [H]	4.317
4-(trifluoromethyl)phenyl	NCCCc1ccc(C(F)(F)F)cc1	[NH]CCCc1ccc(C(F)(F)F)cc1 + [H]	4.318
trifluoromethyl	NCCCC(F)(F)F	[NH]CCCC(F)(F)F + [H]	4.326
mercapto	NCCCS	[NH]CCCS + [H]	4.336
carboxy	NCCCC(=O)O	[NH]CCCC(=O)O + [H]	4.340
oxiranyl	NCCCC1CO1	[NH]CCCC1CO1 + [H]	4.378

Deprotonation enthalpy:

substituent	molecule	product	deprotonation enthalpy (eV)
4-cyanophenyl	N#Cc1ccc(C(O)Cc2ccc(F)cc2)cc1	N#Cc1ccc(C([O-])Cc2ccc(F)cc2)cc1	15.233
acetamido	CC(=O)NC(O)Cc1ccc(F)cc1	CC(=O)NC([O-])Cc1ccc(F)cc1	15.400
fluoromethyl	OC(CF)Cc1ccc(F)cc1	[O-]C(CF)Cc1ccc(F)cc1	15.601
silyl	OC([SiH3])Cc1ccc(F)cc1	[O-]C([SiH3])Cc1ccc(F)cc1	15.614
methoxycarbonyl	COC(=O)C(O)Cc1ccc(F)cc1	COC(=O)C([O-])Cc1ccc(F)cc1	15.719
H	OCCc1ccc(F)cc1	[O-]CCc1ccc(F)cc1	16.003